## Dissociation curves of hydrosulfide, [SH-] and hydroxylamine, NO, S···H (computed, gas phase, molecules kept rigid in the shapes that they have in contact, zero with the same shapes far apart, ±0.1 kcal/mol)

distance (Å)	energy (kcal/mol)
1.75	-7.6
1.95	-12.5
2.15	-13.6
2.35	-13.0
2.55	-11.7
2.85	-9.4
3.15	-7.4
3.65	-4.9
4.15	-3.3
5.15	-1.4
6.15	-0.7
8.15	-0.2